**Conformers, computed (isolated molecules, atoms numbered as in the SMILES, hydrogens last, ±0.004 eV)**

CC(=O)C[C@H](O)CC(=O)CCc1ccccc1:

conformer	shape	energy above the lowest (eV)
1	C1-C2-C4-C5 -167°; C2-C4-C5-O6 -61°; C4-C5-O6-H24 58°; C4-C5-C7-C8 50°; C5-C7-C8-O9 -102°; hydrogen bond O6-H···O3 1.99 Å	0.000
2	C1-C2-C4-C5 163°; C2-C4-C5-O6 61°; C4-C5-O6-H24 -56°; C4-C5-C7-C8 -67°; C5-C7-C8-O9 -3°; hydrogen bond O6-H···O3 2.03 Å	0.078
3	C1-C2-C4-C5 -98°; C2-C4-C5-O6 58°; C4-C5-O6-H24 178°; C4-C5-C7-C8 -178°; C5-C7-C8-O9 -14°; hydrogen bond O6-H···O9 2.02 Å	0.081
4	C1-C2-C4-C5 -153°; C2-C4-C5-O6 -177°; C4-C5-O6-H24 -38°; C4-C5-C7-C8 53°; C5-C7-C8-O9 -86°	0.124
5	C1-C2-C4-C5 95°; C2-C4-C5-O6 -165°; C4-C5-O6-H24 -177°; C4-C5-C7-C8 -173°; C5-C7-C8-O9 -30°; hydrogen bond O6-H···O9 2.03 Å	0.137

CC(=O)C[C@H](O)CC(=O)Cc1ccc(N)cc1:

conformer	shape	energy above the lowest (eV)
1	C1-C2-C4-C5 -168°; C2-C4-C5-O6 -62°; C4-C5-O6-H24 61°; C4-C5-C7-C8 -66°; C5-C7-C8-O9 -17°; hydrogen bond O6-H···O3 2.05 Å	0.000
2	C1-C2-C4-C5 -95°; C2-C4-C5-O6 59°; C4-C5-O6-H24 176°; C4-C5-C7-C8 179°; C5-C7-C8-O9 -7°; hydrogen bond O6-H···O9 2.02 Å	0.037
3	C1-C2-C4-C5 91°; C2-C4-C5-O6 -177°; C4-C5-O6-H24 -78°; C4-C5-C7-C8 59°; C5-C7-C8-O9 39°; hydrogen bond O6-H···O9 1.99 Å	0.054
4	C1-C2-C4-C5 175°; C2-C4-C5-O6 -166°; C4-C5-O6-H24 -70°; C4-C5-C7-C8 64°; C5-C7-C8-O9 16°; hydrogen bond O6-H···O9 2.05 Å	0.071

CC(=O)C[C@H](O)CC(=O)Cc1ccncc1:

conformer	shape	energy above the lowest (eV)
1	C1-C2-C4-C5 -176°; C2-C4-C5-O6 -168°; C4-C5-O6-H23 -74°; C4-C5-C7-C8 62°; C5-C7-C8-O9 31°; hydrogen bond O6-H···O9 2.03 Å	0.000
2	C1-C2-C4-C5 167°; C2-C4-C5-O6 60°; C4-C5-O6-H23 -57°; C4-C5-C7-C8 -64°; C5-C7-C8-O9 -27°; hydrogen bond O6-H···O3 2.06 Å	0.000
3	C1-C2-C4-C5 -177°; C2-C4-C5-O6 -56°; C4-C5-O6-H23 59°; C4-C5-C7-C8 51°; C5-C7-C8-O9 -117°; hydrogen bond O6-H···O3 1.99 Å	0.035
4	C1-C2-C4-C5 -166°; C2-C4-C5-O6 -62°; C4-C5-O6-H23 60°; C4-C5-C7-C8 -66°; C5-C7-C8-O9 -13°; hydrogen bond O6-H···O3 2.04 Å	0.038
5	C1-C2-C4-C5 -99°; C2-C4-C5-O6 59°; C4-C5-O6-H23 175°; C4-C5-C7-C8 -179°; C5-C7-C8-O9 -8°; hydrogen bond O6-H···O9 2.06 Å	0.057

CC(=O)C[C@H](O)F:

conformer	shape	energy above the lowest (eV)
1	C1-C2-C4-C5 136°; C2-C4-C5-O6 59°; C4-C5-O6-H14 -41°; hydrogen bond O6-H···O3 1.91 Å	0.000
2	C1-C2-C4-C5 111°; C2-C4-C5-O6 -65°; C4-C5-O6-H14 171°	0.096
3	C1-C2-C4-C5 -152°; C2-C4-C5-O6 -173°; C4-C5-O6-H14 174°	0.110
4	C1-C2-C4-C5 -109°; C2-C4-C5-O6 179°; C4-C5-O6-H14 172°	0.110
5	C1-C2-C4-C5 -48°; C2-C4-C5-O6 72°; C4-C5-O6-H14 174°	0.178

14
CC(=O)C[C@H](O)F conformer 1, 0.000 eV
C 0.742 1.918 0.112
C -0.237 0.806 -0.110
O -1.434 0.961 0.038
C 0.323 -0.539 -0.533
C -0.322 -1.683 0.233
O -1.676 -1.762 0.089
F 0.013 -1.490 1.577
H 1.382 1.655 0.955
H 0.220 2.847 0.316
H 1.388 2.028 -0.760
H 1.401 -0.569 -0.388
H 0.117 -0.670 -1.597
H 0.102 -2.645 -0.047
H -2.020 -0.856 0.117

14
CC(=O)C[C@H](O)F conformer 2, 0.096 eV
C -1.653 -0.377 1.040
C -0.461 -0.934 0.320
O 0.141 -1.913 0.703
C 0.008 -0.195 -0.922
C 1.335 0.460 -0.632
O 1.131 1.431 0.331
F 1.810 1.052 -1.789
H -2.514 -0.371 0.371
H -1.870 -0.967 1.925
H -1.449 0.660 1.312
H 0.144 -0.915 -1.727
H -0.694 0.576 -1.233
H 2.088 -0.266 -0.326
H 1.983 1.758 0.629

14
CC(=O)C[C@H](O)F conformer 3, 0.110 eV
C 0.852 2.067 -0.218
C 0.396 0.838 0.516
O 0.199 0.830 1.710
C 0.222 -0.417 -0.317
C -0.804 -1.351 0.264
O -0.782 -2.527 -0.458
F -2.052 -0.756 0.136
H 1.717 1.837 -0.840
H 1.091 2.857 0.487
H 0.055 2.397 -0.886
H -0.057 -0.178 -1.343
H 1.187 -0.928 -0.351
H -0.660 -1.510 1.331
H -1.366 -3.159 -0.031

14
CC(=O)C[C@H](O)F conformer 4, 0.110 eV
C -0.220 0.594 2.002
C 0.678 0.051 0.930
O 1.584 -0.719 1.159
C 0.394 0.478 -0.500
C -0.158 -0.692 -1.275
O -0.433 -0.284 -2.560
F -1.338 -1.106 -0.659
H -0.162 1.683 2.013
H 0.063 0.194 2.970
H -1.251 0.329 1.767
H 1.330 0.783 -0.964
H -0.325 1.294 -0.558
H 0.508 -1.554 -1.240
H -0.670 -1.052 -3.085

CC(=O)C[C@H](O)NC(C)=O:

conformer	shape	energy above the lowest (eV)
1	C1-C2-C4-C5 -105°; C2-C4-C5-O6 61°; C4-C5-O6-H17 178°; C4-C5-N7-C8 178°; C5-N7-C8-C9 -175°; hydrogen bond O6-H···O10 2.13 Å; hydrogen bond N7-H···O3 2.13 Å	0.000
2	C1-C2-C4-C5 152°; C2-C4-C5-O6 178°; C4-C5-O6-H17 -176°; C4-C5-N7-C8 175°; C5-N7-C8-C9 169°; hydrogen bond O6-H···O10 1.95 Å; hydrogen bond N7-H···O3 2.07 Å	0.089
3	C1-C2-C4-C5 -178°; C2-C4-C5-O6 -171°; C4-C5-O6-H17 -71°; C4-C5-N7-C8 73°; C5-N7-C8-C9 -176°; hydrogen bond O6-H···O10 1.97 Å	0.096
4	C1-C2-C4-C5 153°; C2-C4-C5-O6 58°; C4-C5-O6-H17 -45°; C4-C5-N7-C8 -72°; C5-N7-C8-C9 -172°; hydrogen bond O6-H···O3 1.92 Å	0.119
5	C1-C2-C4-C5 -163°; C2-C4-C5-O6 -63°; C4-C5-O6-H17 58°; C4-C5-N7-C8 -76°; C5-N7-C8-C9 -173°; hydrogen bond O6-H···O3 2.00 Å	0.129

CC(=O)CC(O)O:

conformer	shape	energy above the lowest (eV)
1	C1-C2-C4-C5 121°; C2-C4-C5-O6 -59°; C4-C5-O6-H14 170°; C4-C5-O7-H15 -41°; hydrogen bond O7-H···O3 1.96 Å	0.000
2	C1-C2-C4-C5 180°; C2-C4-C5-O6 -64°; C4-C5-O6-H14 62°; C4-C5-O7-H15 -61°; hydrogen bond O6-H···O3 2.21 Å; hydrogen bond O7-H···O3 2.19 Å	0.067
3	C1-C2-C4-C5 171°; C2-C4-C5-O6 62°; C4-C5-O6-H14 -65°; C4-C5-O7-H15 -171°; hydrogen bond O6-H···O3 2.09 Å	0.076
4	C1-C2-C4-C5 -107°; C2-C4-C5-O6 63°; C4-C5-O6-H14 -176°; C4-C5-O7-H15 -60°	0.113

15
CC(=O)CC(O)O conformer 1, 0.000 eV
C 0.075 2.116 -0.176
C 0.358 0.813 0.505
O 1.436 0.567 1.011
C -0.745 -0.227 0.521
C -0.257 -1.502 -0.155
O 0.092 -1.119 -1.472
O 0.809 -2.098 0.509
H -0.146 1.912 -1.225
H -0.812 2.579 0.258
H 0.928 2.781 -0.092
H -0.997 -0.456 1.556
H -1.634 0.136 0.009
H -1.051 -2.249 -0.180
H 0.545 -1.867 -1.869
H 1.399 -1.386 0.797

15
CC(=O)CC(O)O conformer 2, 0.067 eV
C 0.744 0.393 2.059
C -0.064 0.320 0.795
O -1.173 0.816 0.719
C 0.560 -0.397 -0.378
C -0.331 -0.427 -1.617
O -1.507 -1.152 -1.381
O -0.571 0.865 -2.103
H 1.686 0.907 1.865
H 0.186 0.918 2.827
H 0.991 -0.613 2.398
H 0.797 -1.418 -0.069
H 1.507 0.091 -0.615
H 0.182 -0.952 -2.418
H -1.981 -0.697 -0.678
H -1.026 1.347 -1.405

15
CC(=O)CC(O)O conformer 3, 0.076 eV
C 1.925 1.373 0.037
C 0.791 0.527 -0.470
O 0.627 0.326 -1.658
C -0.130 -0.062 0.571
C -1.360 -0.710 -0.027
O -1.032 -1.783 -0.873
O -2.111 -1.213 1.033
H 1.524 2.291 0.468
H 2.600 1.618 -0.777
H 2.459 0.851 0.830
H 0.421 -0.819 1.136
H -0.420 0.715 1.281
H -1.937 0.032 -0.593
H -0.547 -1.397 -1.613
H -2.810 -1.750 0.653

15
CC(=O)CC(O)O conformer 4, 0.113 eV
C -1.335 -0.402 1.625
C 0.109 -0.230 1.254
O 1.002 -0.846 1.792
C 0.431 0.739 0.130
C 0.841 -0.036 -1.108
O -0.282 -0.801 -1.481
O 1.264 0.793 -2.154
H -1.741 0.549 1.970
H -1.436 -1.153 2.402
H -1.894 -0.694 0.736
H -0.428 1.366 -0.117
H 1.266 1.365 0.437
H 1.694 -0.676 -0.884
H -0.025 -1.352 -2.225
H 0.534 1.378 -2.376